# Tautomeric equilibria, calculated (gas phase, 298.15 K, from a machine-learned potential, ±0.6 kcal/mol)

tautomer A	tautomer B	ΔH (A to B) (kcal/mol)	ΔG (A to B) (kcal/mol)
CC(C)(C)c1ccc2[nH]c(C=O)nc2c1	CC(C)(C)c1ccc2nc(C=O)[nH]c2c1	-0.2	-0.1
CC(C)(C)c1ccc2c(c1)=NC(=CO)N=2	CC(C)(C)c1ccc2nc(C=O)[nH]c2c1	-23.3	-23.5
CC(C)(C)c1ccc2c(c1)=NC(C=O)N=2	CC(C)(C)c1ccc2nc(C=O)[nH]c2c1	-34.4	-33.9
CC(=O)N=C1CC=CN=C1C(C)=O	CC(=O)Nc1cccnc1C(C)=O	-40.5	-40.1
C=C(O)N=C1CC=CN=C1C(=C)O	CC(=O)Nc1cccnc1C(C)=O	-63.7	-64.7
C=C(O)c1ccnc(N(C)C)n1	CC(=O)c1ccnc(N(C)C)n1	-7.2	-8.0